# Computed conformers (gas phase, atoms numbered as in the SMILES, hydrogens last, from a machine-learned potential, ±0.4 kJ/mol)

## C[Si](C)(C)CBc1cccs1

conformer	shape	ΔE (kJ/mol)
1	C1-Si2-C5-B6 62°; Si2-C5-B6-C7 -95°; C5-B6-C7-C8 173°	0.00
2	C1-Si2-C5-B6 -70°; Si2-C5-B6-C7 92°; C5-B6-C7-C8 4°	2.03
3	C1-Si2-C5-B6 -58°; Si2-C5-B6-C7 -94°; C5-B6-C7-C8 -5°	2.09

## Cc1ccc(BCC#N)cc1

conformer	shape	ΔE (kJ/mol)
1	C4-C5-B6-C7 -1°; C5-B6-C7-C8 -3°	0.00
2	C4-C5-B6-C7 -180°; C5-B6-C7-C8 180°	2.74

## Cc1ccc(BCC(C)C)cc1

conformer	shape	ΔE (kJ/mol)
1	C4-C5-B6-C7 6°; C5-B6-C7-C8 -150°; B6-C7-C8-C9 64°	0.00
2	C4-C5-B6-C7 0°; C5-B6-C7-C8 180°; B6-C7-C8-C9 -62°	3.28
3	C4-C5-B6-C7 174°; C5-B6-C7-C8 -76°; B6-C7-C8-C9 179°	4.40

## Cc1ccc(BCN(C)C)cc1

conformer	shape	ΔE (kJ/mol)
1	C4-C5-B6-C7 -5°; C5-B6-C7-N8 -17°; B6-C7-N8-C9 169°	0.00
2	C4-C5-B6-C7 -5°; C5-B6-C7-N8 -17°; B6-C7-N8-C9 -70°	0.08
3	C4-C5-B6-C7 -177°; C5-B6-C7-N8 -176°; B6-C7-N8-C9 -172°	3.08
4	C4-C5-B6-C7 179°; C5-B6-C7-N8 172°; B6-C7-N8-C9 -65°	3.23
5	C4-C5-B6-C7 180°; C5-B6-C7-N8 180°; B6-C7-N8-C9 62°	11.57

## Cc1ccc(BCO)cc1

conformer	shape	ΔE (kJ/mol)
1	C4-C5-B6-C7 -1°; C5-B6-C7-O8 1°; B6-C7-O8-H19 -179°	0.00
2	C4-C5-B6-C7 0°; C5-B6-C7-O8 -178°; B6-C7-O8-H19 -2°	4.84
3	C4-C5-B6-C7 169°; C5-B6-C7-O8 -6°; B6-C7-O8-H19 -56°	5.79
4	C4-C5-B6-C7 -179°; C5-B6-C7-O8 180°; B6-C7-O8-H19 179°	5.95

## Cc1ccc(BCP(C)C)cc1

conformer	shape	ΔE (kJ/mol)
1	C4-C5-B6-C7 174°; C5-B6-C7-P8 -102°; B6-C7-P8-C9 179°	0.00
2	C4-C5-B6-C7 -3°; C5-B6-C7-P8 -105°; B6-C7-P8-C9 72°	0.03
3	C4-C5-B6-C7 179°; C5-B6-C7-P8 78°; B6-C7-P8-C9 161°	1.15
4	C4-C5-B6-C7 178°; C5-B6-C7-P8 82°; B6-C7-P8-C9 165°	1.18
5	C4-C5-B6-C7 175°; C5-B6-C7-P8 -97°; B6-C7-P8-C9 52°	1.24